Acidities of CNS(=O)(=O)c1cccc(C(C)(C)C)c1, computed (isolated molecules, 298.15 K, ±0.6 kcal/mol)

{"ion_formed": "C[N-]S(=O)(=O)c1cccc(C(C)(C)C)c1", "atom": "N", "deprotonation_enthalpy_kcal_per_mol": 344.7}